# Computed reaction enthalpies from bond strengths (isolated molecules, 298.15 K, bond dissociation enthalpies in kJ/mol, from a machine-learned potential, ±2 kJ/mol)

CCC1CC(CN)OC1=O + chlorine, ClCl -> hydrogen chloride, Cl + CC(Cl)C1CC(CN)OC1=O
Broken: H-C in CCC1CC(CN)OC1=O 414.7, Cl-Cl in chlorine, ClCl 242.0
Formed: H-Cl in hydrogen chloride, Cl 431.1, C-Cl in CC(Cl)C1CC(CN)OC1=O 352.5
ΔH = 656.7 - 783.6 = -126.9 kJ/mol

COCC(=O)N(C)CCN + hydrogen sulfide, S -> methanethiol, CS + COCC(=O)NCCN
Broken: C-N in COCC(=O)N(C)CCN 371.8, S-H in hydrogen sulfide, S 380.5
Formed: C-S in methanethiol, CS 311.1, N-H in COCC(=O)NCCN 463.0
ΔH = 752.3 - 774.1 = -21.8 kJ/mol